Distorted molecules: calculated positions (Å) and forces (eV/Å, ±0.009); atoms in the order of the SMILES, hydrogens last

# C=C(C)[C@H](C=O)CN

Energy above the relaxed shape: 0.299 eV

Positions:
C1 1.568 0.826 -1.544
C2 0.455 0.765 -0.788
C3 -0.574 1.814 -0.725
C4 0.213 -0.542 -0.015
C5 -0.935 -1.272 -0.649
O6 -2.005 -1.517 -0.116
C7 -0.037 -0.273 1.471
N8 -0.145 -1.486 2.331
H9 1.768 1.771 -2.114
H10 2.327 0.081 -1.633
H11 -0.653 2.188 0.348
H12 -0.351 2.608 -1.385
H13 -1.546 1.422 -0.952
H14 1.087 -1.225 -0.162
H15 -0.760 -1.541 -1.759
H16 0.722 0.321 1.890
H17 -0.998 0.229 1.583
H18 -0.910 -2.098 1.979
H19 0.710 -2.034 2.251

Forces:
C1 -0.578 2.215 -0.500
C2 1.367 -1.976 -0.477
C3 -0.162 0.125 2.258
C4 0.402 0.189 0.250
C5 -1.043 -0.301 -1.088
O6 1.010 0.159 -0.433
C7 -1.395 -1.886 0.140
N8 -0.385 -0.347 -0.854
H9 -0.192 -0.963 0.486
H10 0.090 -0.525 0.220
H11 0.103 -0.175 -1.322
H12 0.210 0.921 -0.546
H13 -0.575 -0.254 -0.219
H14 -0.406 0.636 0.153
H15 -0.203 0.184 1.257
H16 0.994 0.911 0.348
H17 0.154 0.180 -0.068
H18 0.790 0.775 0.339
H19 -0.182 0.131 0.056

# C=CO[C@H](/C=C/C1CCC1)C(C)C

Energy above the relaxed shape: 0.605 eV

Positions:
C1 2.152 0.427 -2.666
C2 2.898 -0.344 -1.873
O3 2.501 -1.152 -0.862
C4 1.034 -1.245 -0.703
C5 0.623 0.014 0.098
C6 -0.543 0.609 -0.158
C7 -1.065 1.802 0.555
C8 -2.480 1.732 1.185
C9 -2.698 3.199 0.759
C10 -1.572 3.007 -0.279
C11 0.911 -2.499 0.246
C12 1.562 -2.390 1.620
C13 -0.565 -2.854 0.366
H14 2.652 0.990 -3.438
H15 1.084 0.531 -2.565
H16 3.971 -0.400 -1.988
H17 0.564 -1.357 -1.537
H18 1.277 0.410 0.868
H19 -1.181 0.204 -0.943
H20 -0.343 2.142 1.299
H21 -2.552 1.476 2.240
H22 -3.117 1.058 0.610
H23 -3.683 3.483 0.398
H24 -2.396 3.888 1.547
H25 -0.879 3.826 -0.456
H26 -1.974 2.664 -1.233
H27 1.415 -3.290 -0.314
H28 1.529 -3.353 2.128
H29 1.032 -1.668 2.242
H30 2.602 -2.080 1.538
H31 -0.684 -3.787 0.916
H32 -1.027 -2.980 -0.614
H33 -1.111 -2.076 0.900

Forces:
C1 -0.004 0.008 -0.036
C2 0.238 -0.063 0.012
O3 -1.171 -0.017 -0.827
C4 4.731 1.210 8.725
C5 -0.543 -0.692 -1.356
C6 -0.019 0.152 0.160
C7 -0.053 -0.010 -0.010
C8 -0.008 0.018 0.005
C9 -0.001 -0.006 0.003
C10 -0.018 0.000 0.010
C11 -0.539 0.143 -1.141
C12 0.053 0.381 -0.274
C13 -0.017 -0.149 0.091
H14 -0.002 0.022 -0.007
H15 0.021 0.001 -0.023
H16 0.032 0.056 -0.016
H17 -2.760 -0.691 -5.231
H18 0.126 -0.296 -0.145
H19 0.009 0.042 0.010
H20 0.006 0.002 0.013
H21 -0.002 0.001 0.004
H22 0.002 0.001 -0.002
H23 -0.001 0.007 -0.003
H24 0.003 -0.004 -0.002
H25 0.006 0.003 -0.003
H26 0.003 -0.001 0.000
H27 -0.001 -0.091 0.059
H28 -0.039 -0.015 -0.079
H29 0.002 0.016 0.027
H30 -0.008 -0.003 0.021
H31 -0.052 -0.006 0.003
H32 -0.008 -0.014 0.014
H33 0.013 -0.004 -0.004